Reaction enthalpies from bond strengths, calculated (gas phase, 298.15 K, bond dissociation enthalpies in kJ/mol, machine-learned potential, ±2 kJ/mol)

C=C(C)c1ccc(C(F)(F)F)cc1 + O -> C=C(CO)c1ccc(C(F)(F)F)cc1 + [H][H]: ΔH 95.3 kJ/mol
  broken: C-H in C=C(C)c1ccc(C(F)(F)F)cc1 369.3, O-H in O 496.4
  formed: C-O in C=C(CO)c1ccc(C(F)(F)F)cc1 335.0, H-H in [H][H] 435.4